## Bond lengths and angles of CC(C)[SiH2]OCCc1ccccc1 (computed, gas phase, atoms numbered as in the SMILES, hydrogens last)

| bond | length (Å) |
| --- | --- |
| C1-C2 | 1.529 |
| C2-C3 | 1.531 |
| C2-Si4 | 1.864 |
| Si4-O5 | 1.642 |
| O5-C6 | 1.414 |
| C6-C7 | 1.521 |
| C7-C8 | 1.505 |
| C8:C9 | 1.393 |
| C9:C10 | 1.391 |
| C10:C11 | 1.390 |
| C11:C12 | 1.392 |
| C12:C13 | 1.390 |
| C13:C8 | 1.397 |

| angle | value (degrees) |
| --- | --- |
| C1-C2-C3 | 111.1 |
| C1-C2-Si4 | 111.2 |
| C3-C2-Si4 | 109.7 |
| C2-Si4-O5 | 113.0 |
| Si4-O5-C6 | 125.4 |
| O5-C6-C7 | 111.0 |
| C6-C7-C8 | 112.9 |
| C7-C8-C9 | 120.8 |
| C7-C8-C13 | 120.7 |
| C9-C8-C13 | 118.5 |
| C8-C9-C10 | 120.9 |
| C9-C10-C11 | 120.1 |
| C10-C11-C12 | 119.6 |
| C11-C12-C13 | 120.1 |